Computed bonds broken and formed (gas phase, 298.15 K, bond dissociation enthalpies in kJ/mol, ±1.9 kJ/mol)

CC(C)COCF + F → FCF + CC(C)CO: ΔH 25 kJ/mol
  broken: C-O in CC(C)COCF 393, F-H in F 570
  formed: C-F in FCF 501, O-H in CC(C)CO 437